Acidities, calculated (gas phase, 298.15 K, ±2 kJ/mol)

**ON=CC1CCCC1S**

ion formed: atom; deprotonation enthalpy (kJ/mol)
- ON=CC1CCCC1[S-]: S; 1449.8
- [O-]N=CC1CCCC1S: O; 1498.2

**C=CCC=NCC(N)=O**

- C=CCC=N[CH-]C(N)=O: C; 1498.4
- C=CCC=NCC([NH-])=O: N; 1506.4